Calculated bond lengths and angles of C=Cc1nc(OC)cs1 (isolated molecules, atoms numbered as in the SMILES, hydrogens last):

bond	length (Å)
C1=C2	1.336
C2-C3	1.455
C3:N4	1.314
N4:C5	1.357
C5-O6	1.343
O6-C7	1.425
C5:C8	1.372
C8:S9	1.705
S9:C3	1.719
C1-H10	1.079
C1-H11	1.080
C2-H12	1.082
C7-H13	1.088
C7-H14	1.084
C7-H15	1.088
C8-H16	1.074

angle	value (degrees)
C1-C2-C3	123.1
C2-C3-N4	125.0
C2-C3-S9	120.8
N4-C3-S9	114.2
C3-N4-C5	110.3
N4-C5-O6	121.3
N4-C5-C8	116.6
O6-C5-C8	122.2
C5-O6-C7	115.7
C5-C8-S9	108.6
C8-S9-C3	90.3